# Electron affinities of radicals (computed, gas phase, 298.15 K, from a machine-learned potential, ±0.5 kcal/mol)

radical	anion	electron affinity (kcal/mol)
C[CH]C(=O)NCC1CC1	C[CH-]C(=O)NCC1CC1	30.5
C[CH]C(=O)NCCN	C[CH-]C(=O)NCCN	32.8
CCC(=O)NCC[NH]	CCC(=O)NCC[NH-]	32.8
C[CH]C(=O)NCC(=O)OC	C[CH-]C(=O)NCC(=O)OC	33.5
CCC(=O)N[CH]C(N)=O	CCC(=O)N[CH-]C(N)=O	34.2
C[CH]C(=O)NCC(C)=O	C[CH-]C(=O)NCC(C)=O	35.6
C[CH]C(=O)NCC=O	C[CH-]C(=O)NCC=O	36.6
CCC(=O)N[CH]C(=O)OC	CCC(=O)N[CH-]C(=O)OC	37.3
CCC(=O)N[CH]C(=O)O	CCC(=O)N[CH-]C(=O)O	40.2
CCC(=O)N[CH]C(C)=O	CCC(=O)N[CH-]C(C)=O	41.5
C[CH]C(=O)NCC(N)=O	C[CH-]C(=O)NCC(N)=O	42.5
CCC(=O)N[CH]C=O	CCC(=O)N[CH-]C=O	42.6
[CH2]C(=O)CNC(=O)CC	[CH2-]C(=O)CNC(=O)CC	54.1
CCC(=O)[N]CC1CC1	CCC(=O)[N-]CC1CC1	62.4
CCC(=O)[N]CCN	CCC(=O)[N-]CCN	64.2
CCC(=O)[N]CC(=O)OC	CCC(=O)[N-]CC(=O)OC	66.4
CCC(=O)[N]CC(C)=O	CCC(=O)[N-]CC(C)=O	70.1
CCC(=O)[N]CC=O	CCC(=O)[N-]CC=O	70.8
CCC(=O)[N]CC(N)=O	CCC(=O)[N-]CC(N)=O	74.9
CCC(=O)NCC([NH])=O	CCC(=O)NCC([NH-])=O	77.9
CCC(=O)[N]CC(=O)O	CCC(=O)[N-]CC(=O)O	83.4
CCC(=O)NCC([O])=O	CCC(=O)NCC(=O)[O-]	93.0